Calculated vibrations (isolated molecules, harmonic)

N/C(C[SiH3])=N\O, C2H8N2OSi

Harmonic vibrations (cm^-1): 59, 121, 153, 292, 318, 327, 390, 428, 517, 524, 542, 635, 698, 776, 853, 915, 943, 956, 968, 969, 1120, 1162, 1212, 1347, 1420, 1457, 1634, 1728, 2234, 2261, 2271, 3047, 3118, 3585, 3704, 3869
Zero-point energy: 278 kJ/mol
Entropy at 298.15 K (vibrations below 60 cm^-1 counted as 60): 365.1 J/(mol K)
Rotational constants (GHz): 6.390, 1.449, 1.342

C(=C\C1CC1)/C1CC1, C8H12

Harmonic vibrations (cm^-1): 54, 107, 126, 141, 296, 324, 389, 470, 540, 779, 779, 803, 823, 832, 852, 879, 925, 931, 980, 986, 1024, 1049, 1051, 1074, 1079, 1121, 1132, 1138, 1203, 1204, 1204, 1221, 1232, 1290, 1330, 1401, 1422, 1471, 1473, 1513, 1515, 1721, 3129, 3136, 3144, 3145, 3148, 3149, 3155, 3170, 3231, 3233, 3244, 3246
Zero-point energy: 467 kJ/mol
Entropy at 298.15 K (vibrations below 60 cm^-1 counted as 60): 376.1 J/(mol K)
Rotational constants (GHz): 6.334, 0.861, 0.846